**Computed enthalpies of isomers (isolated molecules, 298.15 K)**

C9H11BBrN5O6S (±0.3 kcal/mol):

isomer                                                                relative enthalpy (kcal/mol)
N#CN(N)[C@@H]1[C@@](O)([C@H](c2ccns2)[N+](=O)[O-])CO[C@]1(Br)B(O)O    0.0
N#CN(N)[C@@H]1[C@@](O)([C@@H](c2ccns2)[N+](=O)[O-])CO[C@]1(Br)B(O)O   0.1
N#CN(N)[C@@H]1[C@@](O)([C@@H](c2ccns2)[N+](=O)[O-])CO[C@@]1(Br)B(O)O  1.3
N#CN(N)[C@@H]1[C@@](O)([C@H](c2ccns2)[N+](=O)[O-])CO[C@@]1(Br)B(O)O   3.4

C9H13N7O5S (±0.3 kcal/mol):

isomer                                                  relative enthalpy (kcal/mol)
N#C[C@@]1(S(N)(=O)=O)[C@@H](NC(=O)c2ncno2)COC[C@H]1NN   0.0
N#C[C@@]1(S(N)(=O)=O)[C@@H](NN)COC[C@@H]1NC(=O)c1ncno1  1.6
N#C[C@]1(S(N)(=O)=O)[C@@H](NC(=O)c2ncno2)COC[C@H]1NN    3.0
N#C[C@@]1(S(N)(=O)=O)[C@H](NN)COC[C@H]1NC(=O)c1ncno1    3.5

C10H12BN7O4S2 (±0.3 kcal/mol):

isomer                                               relative enthalpy (kcal/mol)
O=CSc1nc(NC(=O)N[C@@H]2Nc3nn[nH]c3C[C@H]2B(O)O)cs1   0.0
O=CSc1nc(NC(=O)N[C@@H]2Nc3nn[nH]c3C[C@@H]2B(O)O)cs1  6.4

C5H14NP (±0.3 kcal/mol):

isomer            relative enthalpy (kcal/mol)
C[C@@H](CN)P(C)C  0.0
CP(C)CCCN         0.2

C11H12ClNO2 (±0.2 kcal/mol):

isomer                                       relative enthalpy (kcal/mol)
O=[N+]([O-])[C@@H]1CC[C@H](c2ccc(Cl)cc2)C1   0.0
O=[N+]([O-])[C@@H]1CC[C@@H](c2ccc(Cl)cc2)C1  0.6

C10H21N3S (±0.6 kcal/mol):

isomer                          relative enthalpy (kcal/mol)
C1CCNC(N[C@@H]2CCCSC2)NC1       0.0
C1CC[C@@H](NCN2CCCNC2)SC1       4.1
C1CSCC[C@@H](NC[C@@H]2CCNN2)C1  24.4

C16H16 (±0.3 kcal/mol):

isomer                              relative enthalpy (kcal/mol)
CC#C[C@H]1C=C[C@@H](Cc2ccccc2)C=C1  0.0
CC#C[C@H]1C=C[C@H](Cc2ccccc2)C=C1   0.5

C10H12N2O2S (±0.2 kcal/mol):

isomer                            relative enthalpy (kcal/mol)
C[S@@](=O)CC(=O)/N=C/c1ccc(N)cc1  0.0
C[S@@](=O)CC(=O)/N=C\c1ccc(N)cc1  3.5